## Calculated geometry (isolated molecules, Å, at the energy minimum)

14
C3H6N2O3
H 0.409 0.080 -2.181
C -1.097 1.981 -0.594
O 0.138 -2.066 2.763
H -0.799 2.566 -1.462
C 0.865 -0.765 -0.429
O 1.847 -1.358 -0.806
H 1.639 -2.353 1.416
N 0.309 0.260 -1.191
N 0.240 -0.965 0.783
H -0.635 -0.500 0.963
H -0.464 2.232 0.255
O -1.022 0.585 -0.882
H -2.140 2.170 -0.358
C 0.710 -1.865 1.722

Structure: CONC(=O)NC=O